**Proton affinities, calculated (gas phase, 298.15 K, machine-learned potential, ±0.5 kcal/mol)**

**[C-]#[N+]CCC(=O)O**

ion formed,atom,proton affinity (kcal/mol)
[C-]#[N+]CCC(O)=[OH+],O,186.2
[C-]#[N+]CCC(=O)[OH2+],O,169.1

**Cc1ncc(-c2ccccc2)cn1**

ion formed,atom,proton affinity (kcal/mol)
Cc1ncc(-c2ccccc2)c[nH+]1,N,222.0